**Computed proton affinities (gas phase, 298.15 K, ±1.9 kJ/mol)**

**CCCCC(C)S**

{"ion_formed": "CCCCC(C)[SH2+]", "atom": "S", "proton_affinity_kj_per_mol": 815.5}

**CCCCC(C)SC**

{"ion_formed": "CCCCC(C)[SH+]C", "atom": "S", "proton_affinity_kj_per_mol": 864.4}